Bond dissociation enthalpies (computed, gas phase, 298.15 K, some bonds left out, from a machine-learned potential, ±2 kJ/mol)

CN(C)CC(=O)NCS(C)(=O)=O:

bond: radicals formed; bond dissociation enthalpy (kJ/mol)
C-S: [CH2]NC(=O)CN(C)C + C[S](=O)=O; 278.5
C-S: CN(C)CC(=O)NC[S](=O)=O + methyl radical, [CH3]; 300.1
C-N: C[N]C + [CH2]C(=O)NCS(C)(=O)=O; 330.1
C-N: methyl radical, [CH3] + C[N]CC(=O)NCS(C)(=O)=O; 331.3
C-C: [CH2]N(C)C + CS(=O)(=O)CN[C]=O; 353.6
C-H: CN(C)[CH]C(=O)NCS(C)(=O)=O + hydrogen atom, [H]; 357.8
C-H: CN(C)CC(=O)N[CH]S(C)(=O)=O + hydrogen atom, [H]; 392.2
C-H: [CH2]N(C)CC(=O)NCS(C)(=O)=O + hydrogen atom, [H]; 393.5
C-N: CN(C)C[C]=O + CS(=O)(=O)C[NH]; 420.3
C-H: [CH2]S(=O)(=O)CNC(=O)CN(C)C + hydrogen atom, [H]; 435.4
C-N: CN(C)CC([NH])=O + [CH2]S(C)(=O)=O; 435.7
N-H: CN(C)CC(=O)[N]CS(C)(=O)=O + hydrogen atom, [H]; 476.8

N#CCCOC=CC(F)F:

C-O: [CH2]CC#N + [O]C=CC(F)F; 283.3
C-C: [CH2]C#N + [CH2]OC=CC(F)F; 339.9
C-H: N#CCCOC=C[C](F)F + hydrogen atom, [H]; 391.1
C-H: N#C[CH]COC=CC(F)F + hydrogen atom, [H]; 396.6
C-H: N#CC[CH]OC=CC(F)F + hydrogen atom, [H]; 411.5
C-O: N#CCC[O] + [CH]=CC(F)F; 425.9
C-C: [CH]=COCCC#N + F[CH]F; 444.2
C-F: N#CCCOC=C[CH]F + fluorine atom, [F]; 446.8
C-H: N#CCCO[C]=CC(F)F + hydrogen atom, [H]; 462.3
C-H: N#CCCOC=[C]C(F)F + hydrogen atom, [H]; 476.9

CCC1CCCCC1c1ccccc1:

C-C: ethyl radical, [CH2]C + [CH]1CCCCC1c1ccccc1; 366.6
C-C: methyl radical, [CH3] + [CH2]C1CCCCC1c1ccccc1; 372.4
C-H: CCC1CCCC[C]1c1ccccc1 + hydrogen atom, [H]; 374.5
C-H: CC[C]1CCCCC1c1ccccc1 + hydrogen atom, [H]; 407.0
C-H: C[CH]C1CCCCC1c1ccccc1 + hydrogen atom, [H]; 410.7
C-H: CCC1CCC[CH]C1c1ccccc1 + hydrogen atom, [H]; 413.5
C-H: CCC1C[CH]CCC1c1ccccc1 + hydrogen atom, [H]; 413.9
C-H: CCC1[CH]CCCC1c1ccccc1 + hydrogen atom, [H]; 414.2
C-H: CCC1CC[CH]CC1c1ccccc1 + hydrogen atom, [H]; 415.7
C-H: [CH2]CC1CCCCC1c1ccccc1 + hydrogen atom, [H]; 423.1
C-C: CCC1[CH]CCCC1 + phenyl radical, [c]1ccccc1; 426.5
C-H: CCC1CCCCC1c1[c]cccc1 + hydrogen atom, [H]; 467.9
C-H: CCC1CCCCC1c1c[c]ccc1 + hydrogen atom, [H]; 469.8
C-H: CCC1CCCCC1c1cc[c]cc1 + hydrogen atom, [H]; 472.1

O=[N+]([O-])c1ccnc([N+](=O)[O-])n1:

C-N: O=[N+]([O-])c1ccn[c]n1 + O=[N+][O-]; 258.4
C-N: O=[N+][O-] + O=[N+]([O-])c1n[c]ccn1; 258.6
C-H: O=[N+]([O-])c1c[c]nc([N+](=O)[O-])n1 + hydrogen atom, [H]; 460.0
C-H: O=[N+]([O-])c1[c]cnc([N+](=O)[O-])n1 + hydrogen atom, [H]; 494.0

CSCOC(=O)C(O)CN:

C-C: CSCOC(=O)[CH]O + [CH2]N; 288.5
C-S: C[S] + [CH2]OC(=O)C(O)CN; 297.7
C-S: methyl radical, [CH3] + NCC(O)C(=O)OC[S]; 302.0
C-O: [CH2]SC + NCC(O)C([O])=O; 335.3
C-H: CSCOC(=O)[C](O)CN + hydrogen atom, [H]; 354.4
C-C: CSCO[C]=O + NC[CH]O; 364.1
C-N: [CH2]C(O)C(=O)OCSC + amino radical, [NH2]; 366.6
C-O: CSCOC(=O)[CH]CN + hydroxyl radical, [OH]; 380.0
C-H: CSCOC(=O)C(O)[CH]N + hydrogen atom, [H]; 381.5
C-H: [CH2]SCOC(=O)C(O)CN + hydrogen atom, [H]; 389.6
C-H: CS[CH]OC(=O)C(O)CN + hydrogen atom, [H]; 395.6
C-O: CSC[O] + NCC(O)[C]=O; 406.6
N-H: CSCOC(=O)C(O)C[NH] + hydrogen atom, [H]; 419.8
O-H: CSCOC(=O)C([O])CN + hydrogen atom, [H]; 451.7

CS(=O)(=O)c1ccc(C(=O)OC2CCOC2)nc1:

C-S: methyl radical, [CH3] + O=C(OC1CCOC1)c1ccc([S](=O)=O)cn1; 302.6
C-S: C[S](=O)=O + O=C(OC1CCOC1)c1cc[c]cn1; 339.9
C-O: CS(=O)(=O)c1ccc(C([O])=O)nc1 + [CH]1CCOC1; 378.8
C-H: CS(=O)(=O)c1ccc(C(=O)OC2[CH]OCC2)nc1 + hydrogen atom, [H]; 385.8
C-H: CS(=O)(=O)c1ccc(C(=O)OC2C[CH]OC2)nc1 + hydrogen atom, [H]; 396.0
C-H: CS(=O)(=O)c1ccc(C(=O)O[C]2CCOC2)nc1 + hydrogen atom, [H]; 417.4
C-C: CS(=O)(=O)c1cc[c]nc1 + O=[C]OC1CCOC1; 419.3
C-H: CS(=O)(=O)c1ccc(C(=O)OC2[CH]COC2)nc1 + hydrogen atom, [H]; 419.3
C-O: CS(=O)(=O)c1ccc([C]=O)nc1 + [O]C1CCOC1; 425.7
C-H: [CH2]S(=O)(=O)c1ccc(C(=O)OC2CCOC2)nc1 + hydrogen atom, [H]; 436.6
C-H: CS(=O)(=O)c1[c]nc(C(=O)OC2CCOC2)cc1 + hydrogen atom, [H]; 454.0
C-H: CS(=O)(=O)c1[c]cc(C(=O)OC2CCOC2)nc1 + hydrogen atom, [H]; 477.4
C-H: CS(=O)(=O)c1c[c]c(C(=O)OC2CCOC2)nc1 + hydrogen atom, [H]; 483.1